**Geometry, computed (isolated molecules, Å, at the energy minimum)**

29
C9H18OS
C 1.412 0.513 1.945
H 0.748 1.149 2.532
C -0.447 0.418 0.220
S -0.237 -3.038 -1.042
H 1.654 -0.757 -0.909
H 1.998 -3.237 -0.473
H 1.993 -0.100 2.635
H 1.038 -3.067 0.991
H 2.585 -1.149 0.522
H 2.111 1.156 1.411
H -0.682 -0.398 -1.775
H 0.567 2.323 0.324
H -0.428 3.404 -1.580
C -1.215 -0.410 -0.820
H -1.666 -2.006 0.608
H -2.172 0.087 -0.992
C 1.581 -1.190 0.092
H 0.916 1.409 -1.138
H -1.169 0.749 0.972
H 0.088 -1.099 1.607
C 1.196 -2.661 -0.010
H -1.310 1.940 -2.033
H -2.582 3.393 -0.739
H -2.389 -2.211 -0.973
C -0.905 2.502 -1.187
O -1.945 2.847 -0.277
C -1.490 -1.869 -0.460
C 0.121 1.680 -0.435
C 0.627 -0.378 0.985
SMILES: C[C@@H]1CCSCC[C@@H]1CCO

29
C9H18OS
C -0.345 -1.153 1.835
C 0.169 0.016 -0.379
H 0.068 -1.286 2.840
S -2.821 -0.830 0.495
C 0.406 0.005 1.156
C 1.218 0.423 -2.680
H 2.296 -1.069 1.210
H 1.965 -0.101 2.641
C -2.273 0.832 0.052
H -1.289 0.612 -1.824
H -0.060 -1.009 -0.678
H 0.471 1.158 -2.991
H -2.242 -1.920 2.483
H 0.043 0.953 1.572
C 1.408 0.442 -1.177
H -0.124 -2.070 1.283
H -2.149 1.383 0.985
H 0.709 -0.912 -4.010
C -1.015 0.892 -0.806
H 2.164 0.685 -3.162
C -1.851 -1.021 2.005
C 1.877 -0.122 1.555
H -0.690 1.939 -0.841
H 2.490 0.683 1.158
H -2.090 -0.178 2.656
H 1.707 1.455 -0.892
H 2.243 -0.218 -0.946
O 0.813 -0.888 -3.058
H -3.101 1.297 -0.483
SMILES: C[C@@H]1CCSCC[C@H]1CCO

25
C7H12Cl2FNOS
H -3.310 0.427 1.583
S 2.056 -1.864 -0.383
H 1.665 -1.567 1.975
H -1.712 0.069 2.257
O 0.570 0.266 0.385
C 2.497 -1.908 1.364
H -0.787 -1.207 -0.119
C 1.656 -0.095 -0.439
H -2.599 2.430 0.501
H -0.988 2.231 1.215
H 1.240 1.451 -1.829
H 3.376 -1.294 1.552
C -0.644 -0.141 -0.287
Cl 2.111 -0.219 -3.187
H 2.522 0.468 -0.098
H -1.177 2.433 -0.536
N -1.780 0.551 0.180
F -1.005 1.082 -2.359
H 2.726 -2.942 1.606
C -1.615 1.990 0.351
Cl -0.774 -1.408 -2.694
C -2.354 -0.050 1.376
C -0.322 0.042 -1.803
C 1.180 0.364 -1.817
H -2.531 -1.109 1.206
SMILES: CS[C@@H]1O[C@@H](N(C)C)[C@](F)(Cl)[C@@H]1Cl

25
C7H12Cl2FNOS
C 2.289 2.806 0.788
H 2.752 2.041 0.172
H -1.313 -1.707 -2.762
C -0.183 -0.969 0.282
C -1.405 -0.539 1.156
C -1.395 0.995 1.161
Cl -2.927 -1.301 0.772
H 1.182 -2.999 -0.522
H 0.595 1.040 1.926
H 2.702 3.776 0.527
S 0.518 2.893 0.455
H 0.461 -3.129 -2.128
O 0.503 0.270 0.010
H 1.516 -1.756 -1.749
Cl -2.363 1.719 -0.128
H 2.478 2.611 1.841
H -0.388 -0.232 -2.405
H -1.966 -0.505 -1.652
H -1.769 1.369 2.107
H 0.435 -1.579 0.944
C 0.101 1.234 0.967
C 0.752 -2.431 -1.345
N -0.435 -1.721 -0.887
F -1.087 -0.893 2.454
C -1.055 -0.991 -1.985
SMILES: CS[C@@H]1O[C@H](N(C)C)[C@](F)(Cl)[C@@H]1Cl